Relaxed molecules: calculated positions (Å); atoms in no particular order

25
C10H12O3
O 2.074 2.141 -0.786
C 0.221 1.972 1.618
H 2.039 -1.633 -1.904
C -0.471 1.909 2.871
C 1.221 0.042 0.157
H -1.525 -1.731 -2.589
C -1.056 -0.478 -0.869
H 0.462 2.842 1.033
H -1.047 0.465 -1.422
H -2.932 -1.143 -1.719
H -0.912 0.071 4.060
C -0.508 0.602 3.219
C 0.378 -0.952 -0.658
H 0.596 -1.190 -2.839
C 1.703 1.013 -0.911
H -0.881 2.729 3.434
O 0.112 -0.161 2.275
H -1.501 -0.261 0.103
H 0.375 -1.939 -0.195
H 2.118 -0.479 0.513
O 1.671 0.387 -2.110
C -1.913 -1.505 -1.596
C 0.548 0.695 1.304
H -1.955 -2.439 -1.034
C 1.183 -0.958 -1.955

Bonds of each atom but hydrogen, with their lengths:
O1: C15 1.194
C2: C4 1.433, H8 1.076, C23 1.355
C4: C2 1.433, C12 1.353, H16 1.076
C5: C13 1.537, C15 1.522, H20 1.097, C23 1.482
C7: H9 1.093, C13 1.525, H18 1.091, C22 1.522
C12: C4 1.353, H11 1.074, O17 1.363
C13: C5 1.537, C7 1.525, H19 1.090, C25 1.527
C15: O1 1.194, C5 1.522, O21 1.353
O17: C12 1.363, C23 1.366
O21: C15 1.353, C25 1.439
C22: H6 1.090, C7 1.522, H10 1.088, H24 1.091
C23: C2 1.355, C5 1.482, O17 1.366
C25: H3 1.091, C13 1.527, H14 1.086, O21 1.439

Double bond: O1=C15
Aromatic bonds: C2:C4, C2:C23, C4:C12, C12:O17, O17:C23

SMILES: CC[C@H]1COC(=O)[C@H]1c1ccco1

Atoms in the order of the SMILES: C22, C7, C13, C25, O21, C15, O1, C5, C23, C2, C4, C12, O17

32
C13H15F3O
C -1.805 0.335 -3.095
H 2.821 1.141 -0.005
C -0.477 -2.439 3.928
H -2.508 0.757 -3.812
C 1.253 0.932 -1.400
C 0.506 -0.358 2.934
H 2.864 -0.344 -0.927
C -0.079 0.849 -1.376
C 1.521 -0.386 0.736
H -0.481 2.006 -3.135
H -2.573 1.886 -0.929
C -1.992 2.409 -1.691
F -0.376 -1.802 5.099
O 1.980 1.583 -2.362
C 1.144 0.299 1.889
H -1.451 3.220 -1.205
F -1.787 -2.564 3.665
H -2.689 2.838 -2.410
H 0.224 0.179 3.826
H 1.538 -2.294 -0.243
C 2.194 0.335 -0.394
C -1.030 1.439 -2.376
H -2.373 -0.253 -2.373
H -0.526 0.299 -0.557
C 1.247 -1.750 0.646
C 0.611 -2.418 1.684
C 0.242 -1.718 2.828
H 0.411 -3.478 1.611
H 1.353 1.358 1.970
H -1.132 -0.340 -3.623
F -0.003 -3.678 4.105
H 1.375 1.959 -3.006

Bonds of each atom but hydrogen, with their lengths:
C1: H4 1.089, C22 1.529, H23 1.091, H30 1.090
C3: F13 1.337, F17 1.342, C27 1.499, F31 1.338
C5: C8 1.335, O14 1.370, C21 1.501
C6: C15 1.390, H19 1.079, C27 1.389
C8: C5 1.335, C22 1.501, H24 1.083
C9: C15 1.393, C21 1.500, C25 1.394
C12: H11 1.092, H16 1.089, H18 1.089, C22 1.528
F13: C3 1.337
O14: C5 1.370, H32 0.960
C15: C6 1.390, C9 1.393, H29 1.082
F17: C3 1.342
C21: H2 1.093, C5 1.501, H7 1.093, C9 1.500
C22: C1 1.529, C8 1.501, H10 1.095, C12 1.528
C25: C9 1.394, H20 1.082, C26 1.389
C26: C25 1.389, C27 1.391, H28 1.081
C27: C3 1.499, C6 1.389, C26 1.391
F31: C3 1.338

Double bond: C5=C8
Aromatic bonds: C6:C15, C6:C27, C9:C15, C9:C25, C25:C26, C26:C27

SMILES: CC(C)/C=C(\O)Cc1ccc(C(F)(F)F)cc1

Atoms in the order of the SMILES: C12, C22, C1, C8, C5, O14, C21, C9, C15, C6, C27, C3, F13, F31, F17, C26, C25